Computed vibrations (gas phase, harmonic)

CCCSSCc1ccc(OC)cc1, C11H16OS2

Vibrational wavenumbers, cm⁻¹: 19, 38, 42, 74, 82, 95, 137, 160, 204, 233, 243, 251, 268, 283, 344, 376, 386, 423, 446, 518, 526, 555, 644, 677, 719, 742, 745, 757, 824, 843, 849, 857, 891, 920, 946, 976, 1031, 1059, 1077, 1082, 1120, 1121, 1160, 1183, 1195, 1214, 1230, 1250, 1261, 1266, 1289, 1327, 1337, 1355, 1373, 1414, 1452, 1464, 1467, 1480, 1500, 1506, 1507, 1514, 1518, 1554, 1629, 1663, 3022, 3032, 3036, 3046, 3049, 3082, 3090, 3104, 3115, 3116, 3116, 3160, 3174, 3183, 3204, 3220
Zero-point energy: 156.4 kcal/mol
Entropy at 298.15 K (vibrations below 60 cm^-1 counted as 60): 528.4 J/(mol K)
Rotational constants (GHz): 0.755, 0.359, 0.296

CCCSSCc1ccco1, C8H12OS2

Vibrational wavenumbers, cm⁻¹: 29, 49, 72, 81, 91, 146, 189, 236, 242, 269, 327, 363, 385, 526, 609, 622, 716, 720, 721, 744, 752, 820, 856, 871, 880, 901, 919, 956, 1030, 1059, 1076, 1099, 1120, 1150, 1187, 1235, 1250, 1263, 1273, 1291, 1327, 1374, 1415, 1425, 1450, 1466, 1499, 1506, 1514, 1545, 1638, 3033, 3038, 3047, 3060, 3083, 3105, 3116, 3118, 3133, 3259, 3269, 3291
Zero-point energy: 117.0 kcal/mol
Entropy at 298.15 K (vibrations below 60 cm^-1 counted as 60): 466.6 J/(mol K)
Rotational constants (GHz): 0.955, 0.726, 0.516

CCSSC, C3H8S2

Vibrational wavenumbers, cm⁻¹: 69, 107, 150, 196, 238, 287, 363, 524, 664, 715, 768, 972, 974, 989, 1051, 1082, 1276, 1296, 1347, 1413, 1465, 1471, 1485, 1497, 1511, 3040, 3046, 3048, 3098, 3116, 3133, 3138, 3153
Zero-point energy: 66.7 kcal/mol
Entropy at 298.15 K (vibrations below 60 cm^-1 counted as 60): 360.5 J/(mol K)
Rotational constants (GHz): 5.177, 1.882, 1.749